Bond dissociation enthalpy by substituent, calculated (gas phase, 298.15 K, machine-learned potential, ±1.9 kJ/mol)

substituent: molecule | product | bond dissociation enthalpy (kJ/mol)
- bromo: SN1CCN(Br)CC1 | SN1[CH]CN(Br)CC1 + [H] | 391.5
- acetamido: CC(=O)NN1CCN(S)CC1 | CC(=O)NN1C[CH]N(S)CC1 + [H] | 396.2
- fluoro: FN1CCN(S)CC1 | FN1C[CH]N(S)CC1 + [H] | 396.6
- phenyl: SN1CCN(c2ccccc2)CC1 | SN1[CH]CN(c2ccccc2)CC1 + [H] | 397.2
- nitro: O=[N+]([O-])N1CCN(S)CC1 | O=[N+]([O-])N1C[CH]N(S)CC1 + [H] | 397.2
- isopropyl: CC(C)N1CCN(S)CC1 | CC(C)N1C[CH]N(S)CC1 + [H] | 397.3
- methylthio: CSN1CCN(S)CC1 | CSN1C[CH]N(S)CC1 + [H] | 397.8
- vinyl: C=CN1CCN(S)CC1 | C=CN1C[CH]N(S)CC1 + [H] | 405.3